A distorted molecule, calculated positions (Å), relaxed positions (Å), forces (meV/Å, ±9) and work on the way back, half of force times distance (meV). Atoms in the order of the SMILES, hydrogens last

C=CCCC(=O)NCOC(F)(F)F:

atom x y z x0 y0 z0 Fx Fy Fz work
C1 1.007 -1.008 3.708 1.007 -1.008 3.708 -5 -27 30 0
C2 -0.118 -1.098 3.002 -0.118 -1.098 3.002 -31 -2 -10 0
C3 -0.436 -0.342 1.748 -0.436 -0.342 1.748 -5 -53 -28 0
C4 0.684 0.574 1.260 0.684 0.574 1.260 55 -79 -155 0
C5 0.233 1.297 0.016 0.233 1.297 0.016 -822 1365 768 0
O6 -0.430 2.312 0.045 -0.430 2.312 0.045 -383 526 631 0
N7 0.563 0.792 -1.174 0.606 0.702 -1.170 3502 -5972 56 344
C8 0.044 1.137 -2.396 0.044 1.137 -2.396 -876 1399 -840 0
O9 -1.225 0.503 -2.681 -1.225 0.503 -2.681 -86 -142 -45 0
C10 -1.142 -0.641 -3.361 -1.142 -0.641 -3.361 -39 24 -13 0
F11 -0.327 -1.536 -2.769 -0.327 -1.536 -2.769 21 -6 17 0
F12 -2.343 -1.175 -3.452 -2.343 -1.175 -3.452 11 -3 4 0
F13 -0.662 -0.472 -4.600 -0.662 -0.472 -4.600 8 -5 9 0
H14 1.818 -0.354 3.420 1.818 -0.354 3.420 20 12 -11 0
H15 1.144 -1.592 4.606 1.144 -1.592 4.606 2 8 -7 0
H16 -0.898 -1.770 3.347 -0.898 -1.770 3.347 20 19 -10 0
H17 -1.335 0.257 1.906 -1.335 0.257 1.906 -4 13 1 0
H18 -0.693 -1.060 0.961 -0.693 -1.060 0.961 4 17 22 0
H19 1.591 -0.002 1.069 1.591 -0.002 1.069 4 -19 6 0
H20 0.905 1.328 2.013 0.905 1.328 2.013 -11 7 -54 0
H21 1.041 -0.203 -1.136 1.041 -0.203 -1.136 -1298 2862 -107 0
H22 0.725 0.950 -3.221 0.725 0.950 -3.221 71 -75 128 0
H23 -0.192 2.191 -2.312 -0.192 2.191 -2.312 -159 133 -393 0

Sum of the work: 344 meV. Energy above the relaxed shape: 364 meV